Bonds broken and formed, calculated (gas phase, 298.15 K, bond dissociation enthalpies in kJ/mol, ±2 kJ/mol)

COC(=O)BCP(C)C + methane, C -> CBCP(C)C + methyl formate, COC=O: ΔH 9.5 kJ/mol
  broken: B-C in COC(=O)BCP(C)C 425.7, C-H in methane, C 438.0
  formed: B-C in CBCP(C)C 438.3, C-H in methyl formate, COC=O 415.9

CP(C)BCBr + ammonia, N -> CP(C)N + BCBr: ΔH 38.8 kJ/mol
  broken: P-B in CP(C)BCBr 363.5, N-H in ammonia, N 448.6
  formed: P-N in CP(C)N 342.8, B-H in BCBr 430.5